**Bond dissociation enthalpies (computed, gas phase, 298.15 K, from a machine-learned potential, ±0.02 eV)**

O=C1CCCC1c1ccc(Cl)cc1:

{"bond": "C-H", "radicals_formed": "O=C1CCCC1c1c[c]c(Cl)cc1 + hydrogen atom, [H]", "bond_dissociation_enthalpy_ev": 4.957}
{"bond": "C-H", "radicals_formed": "O=C1CCCC1c1[c]cc(Cl)cc1 + hydrogen atom, [H]", "bond_dissociation_enthalpy_ev": 4.851}
{"bond": "C-H", "radicals_formed": "O=C1C[CH]CC1c1ccc(Cl)cc1 + hydrogen atom, [H]", "bond_dissociation_enthalpy_ev": 4.266}
{"bond": "C-H", "radicals_formed": "O=C1CC[CH]C1c1ccc(Cl)cc1 + hydrogen atom, [H]", "bond_dissociation_enthalpy_ev": 4.266}
{"bond": "C-Cl", "radicals_formed": "O=C1CCCC1c1cc[c]cc1 + chlorine atom, [Cl]", "bond_dissociation_enthalpy_ev": 4.218}
{"bond": "C-C", "radicals_formed": "O=C1[CH]CCC1 + Clc1cc[c]cc1", "bond_dissociation_enthalpy_ev": 4.086}
{"bond": "C-H", "radicals_formed": "O=C1[CH]CCC1c1ccc(Cl)cc1 + hydrogen atom, [H]", "bond_dissociation_enthalpy_ev": 3.982}
{"bond": "C-H", "radicals_formed": "O=C1CCC[C]1c1ccc(Cl)cc1 + hydrogen atom, [H]", "bond_dissociation_enthalpy_ev": 3.437}

O=C1CCCC1c1ccc(F)cc1:

{"bond": "C-F", "radicals_formed": "O=C1CCCC1c1cc[c]cc1 + fluorine atom, [F]", "bond_dissociation_enthalpy_ev": 5.494}
{"bond": "C-H", "radicals_formed": "O=C1CCCC1c1c[c]c(F)cc1 + hydrogen atom, [H]", "bond_dissociation_enthalpy_ev": 4.988}
{"bond": "C-H", "radicals_formed": "O=C1CCCC1c1[c]cc(F)cc1 + hydrogen atom, [H]", "bond_dissociation_enthalpy_ev": 4.854}
{"bond": "C-H", "radicals_formed": "O=C1C[CH]CC1c1ccc(F)cc1 + hydrogen atom, [H]", "bond_dissociation_enthalpy_ev": 4.265}
{"bond": "C-H", "radicals_formed": "O=C1CC[CH]C1c1ccc(F)cc1 + hydrogen atom, [H]", "bond_dissociation_enthalpy_ev": 4.264}
{"bond": "C-C", "radicals_formed": "O=C1[CH]CCC1 + Fc1cc[c]cc1", "bond_dissociation_enthalpy_ev": 4.086}
{"bond": "C-H", "radicals_formed": "O=C1[CH]CCC1c1ccc(F)cc1 + hydrogen atom, [H]", "bond_dissociation_enthalpy_ev": 3.964}
{"bond": "C-H", "radicals_formed": "O=C1CCC[C]1c1ccc(F)cc1 + hydrogen atom, [H]", "bond_dissociation_enthalpy_ev": 3.435}

O=C1CCCC1c1ccccc1:

{"bond": "C-H", "radicals_formed": "O=C1CCCC1c1cc[c]cc1 + hydrogen atom, [H]", "bond_dissociation_enthalpy_ev": 4.894}
{"bond": "C-H", "radicals_formed": "O=C1CCCC1c1[c]cccc1 + hydrogen atom, [H]", "bond_dissociation_enthalpy_ev": 4.877}
{"bond": "C-H", "radicals_formed": "O=C1CCCC1c1c[c]ccc1 + hydrogen atom, [H]", "bond_dissociation_enthalpy_ev": 4.874}
{"bond": "C-H", "radicals_formed": "O=C1CC[CH]C1c1ccccc1 + hydrogen atom, [H]", "bond_dissociation_enthalpy_ev": 4.260}
{"bond": "C-H", "radicals_formed": "O=C1C[CH]CC1c1ccccc1 + hydrogen atom, [H]", "bond_dissociation_enthalpy_ev": 4.255}
{"bond": "C-C", "radicals_formed": "O=C1[CH]CCC1 + phenyl radical, [c]1ccccc1", "bond_dissociation_enthalpy_ev": 4.045}
{"bond": "C-H", "radicals_formed": "O=C1[CH]CCC1c1ccccc1 + hydrogen atom, [H]", "bond_dissociation_enthalpy_ev": 3.961}
{"bond": "C-H", "radicals_formed": "O=C1CCC[C]1c1ccccc1 + hydrogen atom, [H]", "bond_dissociation_enthalpy_ev": 3.444}

O=C1CCCC1c1ccncc1:

{"bond": "C-H", "radicals_formed": "O=C1CCCC1c1[c]cncc1 + hydrogen atom, [H]", "bond_dissociation_enthalpy_ev": 4.867}
{"bond": "C-H", "radicals_formed": "O=C1CCCC1c1c[c]ncc1 + hydrogen atom, [H]", "bond_dissociation_enthalpy_ev": 4.644}
{"bond": "C-H", "radicals_formed": "O=C1CC[CH]C1c1ccncc1 + hydrogen atom, [H]", "bond_dissociation_enthalpy_ev": 4.272}
{"bond": "C-H", "radicals_formed": "O=C1C[CH]CC1c1ccncc1 + hydrogen atom, [H]", "bond_dissociation_enthalpy_ev": 4.271}
{"bond": "C-C", "radicals_formed": "O=C1[CH]CCC1 + [c]1ccncc1", "bond_dissociation_enthalpy_ev": 4.046}
{"bond": "C-H", "radicals_formed": "O=C1[CH]CCC1c1ccncc1 + hydrogen atom, [H]", "bond_dissociation_enthalpy_ev": 3.980}
{"bond": "C-H", "radicals_formed": "O=C1CCC[C]1c1ccncc1 + hydrogen atom, [H]", "bond_dissociation_enthalpy_ev": 3.513}

O=CC1CCC(c2ccc(F)cc2)C1=O:

{"bond": "C-F", "radicals_formed": "O=CC1CCC(c2cc[c]cc2)C1=O + fluorine atom, [F]", "bond_dissociation_enthalpy_ev": 5.491}
{"bond": "C-H", "radicals_formed": "O=CC1CCC(c2c[c]c(F)cc2)C1=O + hydrogen atom, [H]", "bond_dissociation_enthalpy_ev": 4.998}
{"bond": "C-H", "radicals_formed": "O=CC1CCC(c2[c]cc(F)cc2)C1=O + hydrogen atom, [H]", "bond_dissociation_enthalpy_ev": 4.881}
{"bond": "C-H", "radicals_formed": "O=CC1[CH]CC(c2ccc(F)cc2)C1=O + hydrogen atom, [H]", "bond_dissociation_enthalpy_ev": 4.339}
{"bond": "C-H", "radicals_formed": "O=CC1C[CH]C(c2ccc(F)cc2)C1=O + hydrogen atom, [H]", "bond_dissociation_enthalpy_ev": 4.264}
{"bond": "C-C", "radicals_formed": "O=CC1CC[CH]C1=O + Fc1cc[c]cc1", "bond_dissociation_enthalpy_ev": 4.069}
{"bond": "C-H", "radicals_formed": "O=[C]C1CCC(c2ccc(F)cc2)C1=O + hydrogen atom, [H]", "bond_dissociation_enthalpy_ev": 3.929}
{"bond": "C-H", "radicals_formed": "O=C[C]1CCC(c2ccc(F)cc2)C1=O + hydrogen atom, [H]", "bond_dissociation_enthalpy_ev": 3.760}
{"bond": "C-H", "radicals_formed": "O=CC1CC[C](c2ccc(F)cc2)C1=O + hydrogen atom, [H]", "bond_dissociation_enthalpy_ev": 3.415}
{"bond": "C-C", "radicals_formed": "formyl radical, [CH]=O + O=C1[CH]CCC1c1ccc(F)cc1", "bond_dissociation_enthalpy_ev": 3.240}

O=CC1CCCC1=O:

{"bond": "C-H", "radicals_formed": "O=CC1[CH]CCC1=O + hydrogen atom, [H]", "bond_dissociation_enthalpy_ev": 4.328}
{"bond": "C-H", "radicals_formed": "O=CC1C[CH]CC1=O + hydrogen atom, [H]", "bond_dissociation_enthalpy_ev": 4.288}
{"bond": "C-H", "radicals_formed": "O=CC1CC[CH]C1=O + hydrogen atom, [H]", "bond_dissociation_enthalpy_ev": 3.953}
{"bond": "C-H", "radicals_formed": "O=[C]C1CCCC1=O + hydrogen atom, [H]", "bond_dissociation_enthalpy_ev": 3.953}
{"bond": "C-H", "radicals_formed": "O=C[C]1CCCC1=O + hydrogen atom, [H]", "bond_dissociation_enthalpy_ev": 3.735}
{"bond": "C-C", "radicals_formed": "formyl radical, [CH]=O + O=C1[CH]CCC1", "bond_dissociation_enthalpy_ev": 3.246}